## Acidities, computed (gas phase, 298.15 K, from a machine-learned potential, ±0.6 kcal/mol)

### C=CC(CC(C=C)c1ccc(C#N)cc1)C(C)=O

ion formed,atom,deprotonation enthalpy (kcal/mol)
C=CC(CC(C=C)c1ccc(C#N)cc1)C([CH2-])=O,C,352.9

### N#CCC(C=O)CB(O)O

ion formed,atom,deprotonation enthalpy (kcal/mol)
N#CC[C-](C=O)CB(O)O,C,336.3
N#CCC(C=O)CB([O-])O,O,342.4
N#C[CH-]C(C=O)CB(O)O,C,352.3

### CS(=O)(=O)c1cc(-c2ccccc2)cc(S)n1

ion formed,atom,deprotonation enthalpy (kcal/mol)
CS(=O)(=O)c1cc(-c2ccccc2)cc([S-])n1,S,325.9
[CH2-]S(=O)(=O)c1cc(-c2ccccc2)cc(S)n1,C,360.0